Geometry, computed (isolated molecules, Å, at the energy minimum)

24
C11H9FN2O
C -0.5590 -4.4324 -0.8984
H -1.4508 1.5709 0.3472
C -0.4015 2.7038 1.8460
H 0.5985 3.0981 2.0259
N -0.8098 -5.5421 -1.1157
H 1.5445 -0.4789 -1.9140
H 1.0058 -2.8563 -2.3648
N -0.0105 2.8577 -0.6012
H -1.1312 3.5096 1.9229
H -1.4302 -2.9728 1.1559
H 1.5025 1.1119 0.9007
O 1.6704 1.9686 -1.9945
C 0.8955 -1.0265 -1.2452
H -0.4725 3.5968 -1.1057
C 0.3593 -0.3854 -0.1289
C -0.4780 -1.0940 0.7355
F -0.6898 1.7709 2.8308
C 0.6957 1.0458 0.1680
C 0.9513 1.9782 -1.0342
C 0.5944 -2.3576 -1.4998
C -0.4687 2.0172 0.5070
H -0.8862 -0.6026 1.6092
C -0.2464 -3.0574 -0.6345
C -0.7834 -2.4233 0.4880
SMILES: N#Cc1ccc([C@H]2C(=O)N[C@@H]2CF)cc1

13
C3H6N4
N 0.8213 0.6480 0.8383
H 0.9537 0.5086 1.8268
H 0.6410 2.7015 1.0794
H 0.3963 2.1296 -0.5635
H -1.0723 -2.4851 -1.7321
C 0.2998 -0.4827 0.2418
N 0.4979 -1.7158 0.7807
H -0.7871 0.0745 -1.6547
H -0.8856 1.9084 0.6384
N -0.5959 -1.9634 -1.0197
C -0.4173 -0.6189 -0.9248
N -0.0507 -2.6121 0.0045
C 0.1990 1.9073 0.4849
SMILES: CNc1c[nH]nn1